**Conformers (calculated, gas phase, atoms numbered as in the SMILES, hydrogens last, ±0.4 kJ/mol)**

**CN(CCO)C(=O)CC1CC1**

| conformer | shape | energy above the lowest (kJ/mol) |
| --- | --- | --- |
| 1 | C1-N2-C3-C4 96°; N2-C3-C4-O5 71°; C3-C4-O5-H19 -8°; C1-N2-C6-O7 -175°; N2-C6-C8-C9 72°; hydrogen bond O5-H···O7 1.88 Å | 0.00 |
| 2 | C1-N2-C3-C4 92°; N2-C3-C4-O5 64°; C3-C4-O5-H19 4°; C1-N2-C6-O7 -173°; N2-C6-C8-C9 166°; hydrogen bond O5-H···O7 1.92 Å | 0.12 |
| 3 | C1-N2-C3-C4 -90°; N2-C3-C4-O5 -67°; C3-C4-O5-H19 1°; C1-N2-C6-O7 171°; N2-C6-C8-C9 105°; hydrogen bond O5-H···O7 1.88 Å | 2.54 |
| 4 | C1-N2-C3-C4 73°; N2-C3-C4-O5 60°; C3-C4-O5-H19 -65°; C1-N2-C6-O7 0°; N2-C6-C8-C9 175° | 6.72 |

**CN(CCO)C(=O)CC=O**

| conformer | shape | energy above the lowest (kJ/mol) |
| --- | --- | --- |
| 1 | C1-N2-C3-C4 -97°; N2-C3-C4-O5 52°; C3-C4-O5-H18 -79°; C1-N2-C6-O7 176°; N2-C6-C8-C9 74°; hydrogen bond O5-H···O10 2.15 Å | 0.00 |
| 2 | C1-N2-C3-C4 -90°; N2-C3-C4-O5 -58°; C3-C4-O5-H18 -19°; C1-N2-C6-O7 174°; N2-C6-C8-C9 85°; hydrogen bond O5-H···O7 1.98 Å | 0.93 |
| 3 | C1-N2-C3-C4 60°; N2-C3-C4-O5 57°; C3-C4-O5-H18 69°; C1-N2-C6-O7 1°; N2-C6-C8-C9 86°; hydrogen bond O5-H···O10 2.20 Å | 2.97 |
| 4 | C1-N2-C3-C4 97°; N2-C3-C4-O5 60°; C3-C4-O5-H18 12°; C1-N2-C6-O7 -179°; N2-C6-C8-C9 69°; hydrogen bond O5-H···O7 1.95 Å | 3.80 |
| 5 | C1-N2-C3-C4 89°; N2-C3-C4-O5 -63°; C3-C4-O5-H18 175°; C1-N2-C6-O7 -174°; N2-C6-C8-C9 81° | 6.04 |

**CN(CCO)C(=O)CCC(=O)O**

| conformer | shape | energy above the lowest (kJ/mol) |
| --- | --- | --- |
| 1 | C1-N2-C3-C4 98°; N2-C3-C4-O5 85°; C3-C4-O5-H20 -34°; C1-N2-C6-O7 -173°; N2-C6-C8-C9 -174°; hydrogen bond O5-H···O7 1.88 Å | 0.00 |
| 2 | C1-N2-C3-C4 94°; N2-C3-C4-O5 63°; C3-C4-O5-H20 7°; C1-N2-C6-O7 -176°; N2-C6-C8-C9 175°; hydrogen bond O5-H···O7 1.93 Å | 1.13 |
| 3 | C1-N2-C3-C4 99°; N2-C3-C4-O5 -54°; C3-C4-O5-H20 99°; C1-N2-C6-O7 -177°; N2-C6-C8-C9 -75°; hydrogen bond O5-H···O11 1.99 Å | 1.94 |
| 4 | C1-N2-C3-C4 86°; N2-C3-C4-O5 57°; C3-C4-O5-H20 19°; C1-N2-C6-O7 -172°; N2-C6-C8-C9 -178°; hydrogen bond O5-H···O7 1.99 Å | 4.73 |
| 5 | C1-N2-C3-C4 74°; N2-C3-C4-O5 62°; C3-C4-O5-H20 -76°; C1-N2-C6-O7 -1°; N2-C6-C8-C9 177°; hydrogen bond O12-H···O7 1.75 Å | 5.06 |

**CN(CCc1ccccc1)C(=O)CC(=O)O**

| conformer | shape | energy above the lowest (kJ/mol) |
| --- | --- | --- |
| 1 | C1-N2-C3-C4 71°; N2-C3-C4-C5 66°; C3-C4-C5-C6 -86°; C1-N2-C11-O12 1°; N2-C11-C13-C14 -170°; hydrogen bond O16-H···O12 1.64 Å | 0.00 |
| 2 | C1-N2-C3-C4 -96°; N2-C3-C4-C5 51°; C3-C4-C5-C6 77°; C1-N2-C11-O12 175°; N2-C11-C13-C14 174°; hydrogen bond O16-H···O12 1.64 Å | 2.67 |
| 3 | C1-N2-C3-C4 -69°; N2-C3-C4-C5 -56°; C3-C4-C5-C6 102°; C1-N2-C11-O12 178°; N2-C11-C13-C14 170°; hydrogen bond O16-H···O12 1.64 Å | 6.82 |
| 4 | C1-N2-C3-C4 69°; N2-C3-C4-C5 55°; C3-C4-C5-C6 74°; C1-N2-C11-O12 -180°; N2-C11-C13-C14 -161°; hydrogen bond O16-H···O12 1.65 Å | 6.88 |
| 5 | C1-N2-C3-C4 88°; N2-C3-C4-C5 179°; C3-C4-C5-C6 -82°; C1-N2-C11-O12 -174°; N2-C11-C13-C14 -179°; hydrogen bond O16-H···O12 1.64 Å | 9.27 |

**CN(CCc1ccccc1)C(=O)CCC#N**

| conformer | shape | energy above the lowest (kJ/mol) |
| --- | --- | --- |
| 1 | C1-N2-C3-C4 98°; N2-C3-C4-C5 -47°; C3-C4-C5-C6 96°; C1-N2-C11-O12 -174°; N2-C11-C13-C14 -165° | 0.00 |
| 2 | C1-N2-C3-C4 101°; N2-C3-C4-C5 -53°; C3-C4-C5-C6 -81°; C1-N2-C11-O12 -177°; N2-C11-C13-C14 178° | 1.97 |
| 3 | C1-N2-C3-C4 83°; N2-C3-C4-C5 67°; C3-C4-C5-C6 90°; C1-N2-C11-O12 1°; N2-C11-C13-C14 -108° | 5.36 |
| 4 | C1-N2-C3-C4 54°; N2-C3-C4-C5 47°; C3-C4-C5-C6 -137°; C1-N2-C11-O12 -179°; N2-C11-C13-C14 -172° | 6.18 |
| 5 | C1-N2-C3-C4 -85°; N2-C3-C4-C5 -180°; C3-C4-C5-C6 82°; C1-N2-C11-O12 170°; N2-C11-C13-C14 -178° | 7.38 |

**CN(CCc1ccccc1)C(=O)CCO**

| conformer | shape | energy above the lowest (kJ/mol) |
| --- | --- | --- |
| 1 | C1-N2-C3-C4 71°; N2-C3-C4-C5 66°; C3-C4-C5-C6 91°; C1-N2-C11-O12 2°; N2-C11-C13-C14 179°; hydrogen bond O15-H···O12 2.05 Å | 0.00 |
| 2 | C1-N2-C3-C4 102°; N2-C3-C4-C5 -54°; C3-C4-C5-C6 95°; C1-N2-C11-O12 -178°; N2-C11-C13-C14 -178°; hydrogen bond O15-H···O12 2.06 Å | 1.99 |
| 3 | C1-N2-C3-C4 61°; N2-C3-C4-C5 52°; C3-C4-C5-C6 59°; C1-N2-C11-O12 -176°; N2-C11-C13-C14 -176°; hydrogen bond O15-H···O12 2.08 Å | 6.34 |
| 4 | C1-N2-C3-C4 58°; N2-C3-C4-C5 51°; C3-C4-C5-C6 -128°; C1-N2-C11-O12 -177°; N2-C11-C13-C14 -179°; hydrogen bond O15-H···O12 2.06 Å | 6.49 |
| 5 | C1-N2-C3-C4 89°; N2-C3-C4-C5 -57°; C3-C4-C5-C6 101°; C1-N2-C11-O12 0°; N2-C11-C13-C14 -180°; hydrogen bond O15-H···O12 2.06 Å | 7.70 |